Geometry, computed (isolated molecules, Å, at the energy minimum)

CC(=O)CC(=O)c1cn[nH]c1C(F)(F)N(O)COc1ccncn1, C13H13F2N5O4

Rotational constants (GHz): 0.361, 0.167, 0.161

37
CC(=O)CC(=O)c1cn[nH]c1C(F)(F)N(O)COc1ccncn1
C -3.1400 -0.7743 -2.0401
C -1.6748 -0.6676 -2.3557
O -0.8722 -1.5130 -2.0275
C -1.2551 0.5729 -3.1260
C 0.2417 0.6486 -3.3042
O 0.7479 0.3393 -4.3635
C 1.1131 1.0799 -2.1913
C 2.5252 1.0163 -2.2553
N 3.0978 1.4557 -1.1457
N 2.0702 1.8088 -0.3588
C 0.8670 1.6094 -0.9317
C -0.3679 1.9452 -0.1603
F 0.0004 2.6461 0.9631
F -1.1599 2.7941 -0.8476
N -1.1296 0.7881 0.1631
O -2.2360 1.1436 0.9570
C -0.4436 -0.3433 0.7059
O 0.0950 0.0305 1.9884
C 0.6957 -0.9505 2.6836
C 1.2218 -0.6342 3.9384
C 1.8324 -1.6712 4.6075
N 1.9262 -2.9140 4.1034
C 1.3889 -3.0821 2.9067
N 0.7705 -2.1578 2.1576
H -3.3593 -1.7556 -1.6304
H -3.3981 -0.0046 -1.3114
H -3.7378 -0.5977 -2.9339
H -1.6573 1.4522 -2.6242
H -1.7013 0.5188 -4.1199
H 3.1165 0.6592 -3.0794
H 2.2394 2.1989 0.5514
H -1.8695 1.3906 1.8186
H -1.1609 -1.1487 0.8242
H 0.3476 -0.6565 0.0313
H 1.1477 0.3618 4.3451
H 2.2683 -1.5170 5.5854
H 1.4501 -4.0719 2.4760

CC(=O)OC/C=C\CN, C6H11NO2

Rotational constants (GHz): 2.576, 1.079, 0.846

20
CC(=O)OC/C=C\CN
C -1.8879 -1.4972 -2.0834
C -0.7552 -0.7943 -1.3981
O 0.0581 -1.3232 -0.6809
O -0.7602 0.5184 -1.6796
C 0.2312 1.3048 -0.9761
C -0.2466 1.6074 0.4057
C 0.3066 1.1796 1.5432
C 1.5173 0.3120 1.6908
N 1.1082 -0.9588 2.2901
H -1.9179 -1.2262 -3.1356
H -2.8258 -1.1796 -1.6313
H -1.7699 -2.5684 -1.9675
H 1.1762 0.7718 -0.9863
H 0.3151 2.2099 -1.5720
H -1.1490 2.2054 0.4577
H -0.1797 1.4383 2.4767
H 2.0338 0.1928 0.7359
H 2.2109 0.7993 2.3783
H 0.6106 -1.4931 1.5880
H 1.9242 -1.4989 2.5445

CC(=O)OCO/C=C/OC(F)(F)F, C6H7F3O4

Rotational constants (GHz): 1.730, 0.300, 0.281

20
CC(=O)OCO/C=C/OC(F)(F)F
C 2.1653 0.5187 -2.7791
C 1.9397 -0.1359 -1.4536
O 2.3622 0.2483 -0.3964
O 1.1736 -1.2494 -1.5982
C 0.8327 -1.9511 -0.4111
O -0.4369 -1.5929 0.0407
C -0.5022 -0.4157 0.7273
C -1.6685 0.2021 0.8618
O -1.6968 1.4168 1.5434
C -2.5251 1.4508 2.6048
F -2.1664 0.5916 3.5571
F -3.7853 1.1594 2.2711
F -2.4952 2.6704 3.1046
H 1.2102 0.8595 -3.1740
H 2.8379 1.3593 -2.6566
H 2.5757 -0.2017 -3.4826
H 0.7716 -2.9950 -0.6913
H 1.5905 -1.7688 0.3482
H 0.4165 -0.0240 1.1433
H -2.5997 -0.1421 0.4404

CC(=O)OCO/C=C\OC(F)(F)F, C6H7F3O4

Rotational constants (GHz): 1.630, 0.317, 0.304

20
CC(=O)OCO/C=C\OC(F)(F)F
C 1.6235 -2.7315 -1.3113
C 0.2681 -2.1547 -1.0513
O -0.5011 -1.7581 -1.8860
O 0.0123 -2.1274 0.2813
C -1.2226 -1.5539 0.6880
O -1.0706 -0.2090 1.0205
C -1.1226 0.6649 -0.0231
C -0.7481 1.9308 0.1123
O -0.3014 2.3978 1.3392
C 0.5267 3.4547 1.2776
F 0.8561 3.7885 2.5086
F -0.0432 4.5116 0.6896
F 1.6404 3.1884 0.5937
H 1.7322 -3.6780 -0.7877
H 1.7627 -2.8642 -2.3776
H 2.3761 -2.0491 -0.9204
H -1.4933 -2.0666 1.6023
H -1.9633 -1.6893 -0.0978
H -1.5003 0.3012 -0.9675
H -0.8316 2.6439 -0.6905

CC(=O)OC/C=C\c1cccc(C#N)c1, C12H11NO2

Rotational constants (GHz): 0.939, 0.358, 0.270

26
CC(=O)OC/C=C\c1cccc(C#N)c1
C 0.0441 3.2245 2.5477
C 0.0392 3.1038 1.0541
O -0.3869 3.9246 0.2837
O 0.5688 1.9270 0.6626
C 0.5781 1.7078 -0.7663
C -0.7796 1.3798 -1.3022
C -1.2849 0.1452 -1.4286
C -0.6535 -1.1233 -1.0322
C -0.8665 -2.2603 -1.8205
C -0.2846 -3.4788 -1.4977
C 0.5123 -3.5935 -0.3667
C 0.7084 -2.4732 0.4412
C 1.5104 -2.5829 1.6268
N 2.1599 -2.6728 2.5813
C 0.1282 -1.2456 0.1180
H -0.7091 2.5527 2.9568
H 1.0086 2.9269 2.9500
H -0.1917 4.2451 2.8261
H 1.2717 0.8839 -0.9065
H 0.9659 2.6021 -1.2477
H -1.3790 2.2179 -1.6300
H -2.2561 0.0465 -1.9003
H -1.4885 -2.1789 -2.7020
H -0.4536 -4.3413 -2.1256
H 0.9690 -4.5351 -0.1000
H 0.2694 -0.4020 0.7780

COC[C@H](C)OC(=O)Cc1ccc(F)cc1, C12H15FO3

Rotational constants (GHz): 0.806, 0.344, 0.269

31
COC[C@H](C)OC(=O)Cc1ccc(F)cc1
C -0.5700 2.1141 -1.8977
O 0.0493 2.1219 -0.6319
C -0.8971 2.0045 0.4041
C -0.1757 1.8436 1.7248
C 0.8473 2.9224 1.9879
O 0.5424 0.5902 1.7103
C -0.1849 -0.5142 1.9483
O -1.3319 -0.5083 2.3164
C 0.6096 -1.7535 1.6190
C 0.4271 -2.0756 0.1529
C -0.3135 -3.1876 -0.2392
C -0.5119 -3.4782 -1.5853
C 0.0360 -2.6303 -2.5279
F -0.1522 -2.8997 -3.8314
C 0.7708 -1.5120 -2.1768
C 0.9638 -1.2397 -0.8284
H -1.2781 2.9427 -1.9965
H 0.2133 2.2249 -2.6422
H -1.1015 1.1731 -2.0692
H -1.5306 2.8997 0.4504
H -1.5470 1.1390 0.2358
H -0.9224 1.7990 2.5165
H 0.3585 3.8958 2.0068
H 1.3304 2.7565 2.9482
H 1.5996 2.9280 1.2036
H 1.6601 -1.5787 1.8437
H 0.2359 -2.5686 2.2327
H -0.7440 -3.8361 0.5114
H -1.0808 -4.3393 -1.9023
H 1.1804 -0.8760 -2.9476
H 1.5172 -0.3578 -0.5364